Deprotonation enthalpies (computed, isolated molecules, 298.15 K, machine-learned potential, ±0.02 eV)

NC1CCN([N+](=O)[O-])C1

| ion formed | atom | deprotonation enthalpy (eV) |
| --- | --- | --- |
| [NH-]C1CCN([N+](=O)[O-])C1 | N | 16.381 |

CC(=O)OCC(C)(C)Br

| ion formed | atom | deprotonation enthalpy (eV) |
| --- | --- | --- |
| [CH2-]C(=O)OCC(C)(C)Br | C | 15.754 |